Computed proton affinities (gas phase, 298.15 K, from a machine-learned potential, ±0.5 kcal/mol)

CCC1COC(=O)C1N:

ion formed: atom, proton affinity (kcal/mol)
CCC1COC(=O)C1[NH3+]: N, 213.0
CCC1COC(=[OH+])C1N: O, 206.0
CCC1C[OH+]C(=O)C1N: O, 183.3

CCC1COC(=O)C1O:

CCC1COC(=[OH+])C1O: O, 199.3
CCC1COC(=O)C1[OH2+]: O, 182.7
CCC1C[OH+]C(=O)C1O: O, 179.9

CN(C)C1CCOC1=O:

C[NH+](C)C1CCOC1=O: N, 224.4
CN(C)C1CCOC1=[OH+]: O, 207.6

CN(C)C1COC(=O)C1N(C)C:

CN(C)C1COC(=O)C1[NH+](C)C: N, 228.1
CN(C)C1C(=O)OCC1[NH+](C)C: N, 226.3
CN(C)C1COC(=[OH+])C1N(C)C: O, 203.6
CN(C)C1C[OH+]C(=O)C1N(C)C: O, 186.6

CN(C)C1COC(=O)C1c1ccc(N)cc1:

C[NH+](C)C1COC(=O)C1c1ccc(N)cc1: N, 228.4
CN(C)C1COC(=[OH+])C1c1ccc(N)cc1: O, 211.1
CN(C)C1COC(=O)C1c1ccc([NH3+])cc1: N, 210.4

COC(=O)C1C(=O)OCC1[SiH3]:

COC(=O)C1C(=[OH+])OCC1[SiH3]: O, 207.3
COC(=[OH+])C1C(=O)OCC1[SiH3]: O, 205.6
COC(=O)C1C(=O)[OH+]CC1[SiH3]: O, 183.2

COC(=O)C1COC(=O)C1CN:

COC(=O)C1COC(=O)C1C[NH3+]: N, 228.4

COC1C(=O)OCC1C#N:

COC1C(=[OH+])OCC1C#N: O, 190.9
COC1C(=O)OCC1C#[NH+]: N, 185.1
C[OH+]C1C(=O)OCC1C#N: O, 180.9

COC1C(=O)OCC1C=O:

COC1C(=[OH+])OCC1C=O: O, 197.8
C[OH+]C1C(=O)OCC1C=O: O, 194.6
COC1C(=O)[OH+]CC1C=O: O, 180.4

COC1C(=O)OCC1[SiH3]:

COC1C(=[OH+])OCC1[SiH3]: O, 200.9
C[OH+]C1C(=O)OCC1[SiH3]: O, 190.4
COC1C(=O)[OH+]CC1[SiH3]: O, 183.0

COCC1C(=O)OCC1C=O:

COCC1C(=[OH+])OCC1C=O: O, 206.5
C[OH+]CC1C(=O)OCC1C=O: O, 203.8
COCC1C(=O)[OH+]CC1C=O: O, 185.2

COCC1C(=O)OCC1F:

COCC1C(=[OH+])OCC1F: O, 205.7
COCC1C(=O)[OH+]CC1F: O, 182.4